Relaxed molecules, computed positions (Å). Atoms in the order of the SMILES, hydrogens last

atom x y z
C1 2.60 0.98 1.87
O2 2.31 -0.40 1.71
O3 0.89 -0.53 1.99
C4 0.18 -0.41 0.82
C5 0.67 -0.79 -0.42
C6 -0.15 -0.68 -1.54
C7 -1.46 -0.22 -1.43
N8 -2.26 -0.06 -2.58
C9 -1.94 0.15 -0.18
C10 -1.12 0.07 0.94
H11 2.05 1.58 1.15
H12 2.38 1.30 2.89
H13 3.67 1.06 1.68
H14 1.68 -1.16 -0.51
H15 0.23 -0.97 -2.51
H16 -2.01 -0.68 -3.33
H17 -3.25 -0.12 -2.39
H18 -2.95 0.53 -0.07
H19 -1.48 0.37 1.92

Bonds of each atom but hydrogen, with their lengths:
C1: O2 1.42, H11 1.09, H12 1.09, H13 1.09
O2: C1 1.42, O3 1.45
O3: O2 1.45, C4 1.37
C4: O3 1.37, C5 1.39, C10 1.39
C5: C4 1.39, C6 1.39, H14 1.08
C6: C5 1.39, C7 1.39, H15 1.08
C7: C6 1.39, N8 1.41, C9 1.39
N8: C7 1.41, H16 1.00, H17 1.01
C9: C7 1.39, C10 1.39, H18 1.08
C10: C4 1.39, C9 1.39, H19 1.09

Aromatic bonds: C4:C5, C4:C10, C5:C6, C6:C7, C7:C9, C9:C10

SMILES: COOc1ccc(N)cc1


atom x y z
C1 2.42 -0.22 3.03
S2 2.33 -1.39 1.71
O3 3.53 -1.27 0.95
O4 1.94 -2.65 2.27
C5 1.01 -0.82 0.73
C6 -0.29 -1.23 0.82
C7 -1.12 -0.55 -0.10
C8 -0.44 0.36 -0.87
C9 -0.94 1.23 -1.95
C10 -2.38 1.68 -1.92
C11 -1.94 0.67 -2.94
S12 1.23 0.37 -0.48
H13 3.24 -0.55 3.67
H14 1.48 -0.24 3.58
H15 2.62 0.76 2.62
H16 -0.62 -1.99 1.51
H17 -2.18 -0.73 -0.20
H18 -0.23 1.94 -2.34
H19 -2.98 1.34 -1.10
H20 -2.59 2.68 -2.26
H21 -1.85 0.99 -3.97
H22 -2.24 -0.35 -2.79

Bonds of each atom but hydrogen, with their lengths:
C1: S2 1.77, H13 1.09, H14 1.09, H15 1.08
S2: C1 1.77, O3 1.43, O4 1.43, C5 1.74
O3: S2 1.43
O4: S2 1.43
C5: S2 1.74, C6 1.37, S12 1.71
C6: C5 1.37, C7 1.41, H16 1.08
C7: C6 1.41, C8 1.37, H17 1.08
C8: C7 1.37, C9 1.47, S12 1.71
C9: C8 1.47, C10 1.51, C11 1.51, H18 1.08
C10: C9 1.51, C11 1.50, H19 1.07, H20 1.08
C11: C9 1.51, C10 1.50, H21 1.08, H22 1.07
S12: C5 1.71, C8 1.71

Double bonds: S2=O3, S2=O4
Aromatic bonds: C5:C6, C5:S12, C6:C7, C7:C8, C8:S12

SMILES: CS(=O)(=O)c1ccc(C2CC2)s1